Computed conformers (gas phase, atoms numbered as in the SMILES, hydrogens last, machine-learned potential, ±0.1 kcal/mol):

C#C[C@H]1C[C@H]1NS(=O)(=O)[C@H]1CC[C@@H](O)[C@]2(OC)c3nnsc3[C@H]12

conformer	shape	ΔE (kcal/mol)
1	C4-C5-N6-S7 -82°; C5-N6-S7-O8 -174°; N6-S7-C10-C11 63°; C12-C13-O14-H36 79°; C13-C15-O16-C17 -169°; hydrogen bond O14-H···O16 2.19 Å	0.00
2	C4-C5-N6-S7 -67°; C5-N6-S7-O8 27°; N6-S7-C10-C11 179°; C12-C13-O14-H36 77°; C13-C15-O16-C17 -169°; hydrogen bond O14-H···O16 2.21 Å	0.09
3	C4-C5-N6-S7 -75°; C5-N6-S7-O8 -51°; N6-S7-C10-C11 -78°; C12-C13-O14-H36 167°; C13-C15-O16-C17 -174°; hydrogen bond N6-H···O14 2.27 Å; hydrogen bond O14-H···O16 2.10 Å	0.45
4	C4-C5-N6-S7 166°; C5-N6-S7-O8 9°; N6-S7-C10-C11 169°; C12-C13-O14-H36 -59°; C13-C15-O16-C17 -90°	2.13
5	C4-C5-N6-S7 -175°; C5-N6-S7-O8 135°; N6-S7-C10-C11 -52°; C12-C13-O14-H36 -166°; C13-C15-O16-C17 -87°	2.75

C#C[C@H]1C[C@H]1NS(=O)(=O)[C@@H]1CC[C@H](O)[C@]2(OC)c3nnsc3[C@H]12

conformer	shape	ΔE (kcal/mol)
1	C4-C5-N6-S7 -68°; C5-N6-S7-O8 12°; N6-S7-C10-C11 66°; C12-C13-O14-H36 -174°; C13-C15-O16-C17 -168°	0.00
2	C4-C5-N6-S7 -73°; C5-N6-S7-O8 141°; N6-S7-C10-C11 65°; C12-C13-O14-H36 -174°; C13-C15-O16-C17 -168°	0.06
3	C4-C5-N6-S7 -66°; C5-N6-S7-O8 22°; N6-S7-C10-C11 -57°; C12-C13-O14-H36 -172°; C13-C15-O16-C17 -168°	0.40
4	C4-C5-N6-S7 166°; C5-N6-S7-O8 95°; N6-S7-C10-C11 -173°; C12-C13-O14-H36 -173°; C13-C15-O16-C17 -170°	0.85

C#C[C@H]1C[C@H]1S(=O)(=O)c1ccccn1

conformer	shape	ΔE (kcal/mol)
1	C4-C5-S6-O7 20°; C5-S6-C9-C10 -135°	0.00
2	C4-C5-S6-O7 20°; C5-S6-C9-C10 133°	1.89
3	C4-C5-S6-O7 153°; C5-S6-C9-C10 -127°	2.40

C#C[C@H]1C[C@@H]1S(=O)(=O)c1ccccn1

conformer	shape	ΔE (kcal/mol)
1	C4-C5-S6-O7 97°; C5-S6-C9-C10 130°	0.00
2	C4-C5-S6-O7 -33°; C5-S6-C9-C10 -123°	0.15
3	C4-C5-S6-O7 -165°; C5-S6-C9-C10 123°	0.64

C#C[C@H]1C[C@]2(C#C)CCN[C@@H]2S1

conformer	shape	ΔE (kcal/mol)
1	differs in other angles	0.00
2	differs in other angles	0.20
3	differs in other angles	0.31
4	differs in other angles	0.89
5	differs in other angles	2.31

C#C[C@H]1C[C@@]2(C#C)CCN[C@H]2S1

conformer	shape	ΔE (kcal/mol)
1	differs in other angles	0.00
2	differs in other angles	0.44
3	differs in other angles	1.15